## Proton affinities of C=CCS(=O)(=O)NCC(C)C (calculated, isolated molecules, 298.15 K, machine-learned potential, ±0.02 eV)

{"ion_formed": "C=CCS(=O)(=[OH+])NCC(C)C", "atom": "O", "proton_affinity_ev": 8.559}